**Electron affinities of radicals, calculated (gas phase, 298.15 K, ±0.5 kcal/mol)**

| radical | anion | electron affinity (kcal/mol) |
| --- | --- | --- |
| O=C([CH]Oc1ccccc1)C=Cc1ccco1 | O=C(C=Cc1ccco1)[CH-]Oc1ccccc1 | 48.8 |
| [O]C(=O)CC(=O)C=CBr | O=C([O-])CC(=O)C=CBr | 94.5 |
| O=C(O)[CH]C(=O)C=CBr | O=C(O)[CH-]C(=O)C=CBr | 83.7 |